Geometry, calculated (isolated molecules, Å, at the energy minimum)

20
C7H12S
C 0.195 0.180 0.430
H -2.123 1.173 1.663
C -2.351 0.396 0.950
H -1.437 -1.158 2.236
C 2.182 -0.324 -2.947
S 0.953 -1.102 -1.884
H -1.418 -0.576 -0.793
H 1.600 1.131 1.738
H 2.184 0.204 -0.260
H 2.221 -0.906 -3.864
H -2.585 -1.817 0.987
C 0.529 0.951 1.674
H 1.903 0.700 -3.180
H -3.268 0.541 0.400
C -1.948 -1.003 1.298
C 1.165 -0.117 -0.449
H 0.225 0.411 2.573
H 0.017 1.913 1.686
H 3.162 -0.345 -2.474
C -1.204 -0.253 0.216
SMILES: CS/C=C(/C)C1CC1

20
C7H12S
H -1.394 -3.894 -1.727
H 0.648 1.470 2.003
H -2.297 -2.778 -0.692
S 0.092 -2.540 -0.493
C 0.235 2.518 0.121
H 2.579 0.658 -0.223
H -1.569 -2.198 -2.212
C -1.449 -2.870 -1.367
H 2.334 -1.090 -0.398
C 2.127 -0.226 0.230
H 0.606 3.449 0.520
C 0.656 -0.012 0.416
H -1.538 2.504 1.470
C -1.042 1.954 0.684
H -1.704 1.452 -0.005
H -1.316 -0.738 0.297
H 2.617 -0.382 1.193
C 0.265 1.297 1.004
C -0.267 -0.935 0.111
H 0.417 2.361 -0.932
SMILES: CS/C=C(\C)C1CC1

17
C5H10OS
H 0.550 -3.389 0.431
H 0.729 -1.273 -0.863
H -1.137 -2.888 0.719
C 0.277 0.722 -0.382
C -0.132 -2.911 1.131
C 0.471 -0.569 -0.079
H -0.118 1.306 1.646
H -2.001 1.735 0.381
H -0.477 1.763 -2.092
H 0.667 2.543 0.662
C 0.418 1.220 -1.790
S 0.440 -1.251 1.537
H 1.255 1.916 -1.866
H -0.137 -3.476 2.060
C -0.081 1.751 0.650
H 0.588 0.402 -2.486
O -1.311 2.400 0.343
SMILES: CS/C=C(/C)CO